## Bonds broken and formed (computed, gas phase, 298.15 K, bond dissociation enthalpies in kcal/mol, machine-learned potential, ±0.6 kcal/mol)

CC(=O)OCC(=O)OC(C)Cc1ccco1 + hydrogen chloride, Cl → CC(Cc1ccco1)OC(=O)CCl + acetic acid, CC(=O)O
Broken: C-O in CC(=O)OCC(=O)OC(C)Cc1ccco1 83.9, Cl-H in hydrogen chloride, Cl 103.0
Formed: C-Cl in CC(Cc1ccco1)OC(=O)CCl 77.0, O-H in acetic acid, CC(=O)O 109.3
ΔH = 186.9 - 186.3 = 0.6 kcal/mol

CC(=O)OCC(C)OC(=O)CC(C)(C)C + methane, C → methyl acetate, COC(C)=O + CC(C)OC(=O)CC(C)(C)C
Broken: O-C in CC(=O)OCC(C)OC(=O)CC(C)(C)C 91.1, C-H in methane, C 104.7
Formed: O-C in methyl acetate, COC(C)=O 87.2, C-H in CC(C)OC(=O)CC(C)(C)C 102.8
ΔH = 195.8 - 190.0 = 5.8 kcal/mol

CC(=O)OCC(C)OC(=O)CS + methane, C → COCC(C)OC(=O)CS + acetaldehyde, CC=O
Broken: O-C in CC(=O)OCC(C)OC(=O)CS 101.3, C-H in methane, C 104.7
Formed: O-C in COCC(C)OC(=O)CS 83.6, C-H in acetaldehyde, CC=O 89.1
ΔH = 206.0 - 172.7 = 33.3 kcal/mol

CC(C)CC(C)OC(=O)CN + hydrogen chloride, Cl → NCCl + CC(C)CC(C)OC=O
Broken: C-C in CC(C)CC(C)OC(=O)CN 86.1, Cl-H in hydrogen chloride, Cl 103.0
Formed: C-Cl in NCCl 81.9, C-H in CC(C)CC(C)OC=O 98.4
ΔH = 189.1 - 180.3 = 8.8 kcal/mol

CC(C)OC(=O)CB(O)O + chloromethane, CCl → CB(O)O + CC(C)OC(=O)CCl
Broken: B-C in CC(C)OC(=O)CB(O)O 105.3, C-Cl in chloromethane, CCl 83.6
Formed: B-C in CB(O)O 105.3, C-Cl in CC(C)OC(=O)CCl 76.5
ΔH = 188.9 - 181.8 = 7.1 kcal/mol